## Conformers of CC(=O)CCC(=O)N(C)C[N+](=O)[O-], calculated (gas phase, atoms numbered as in the SMILES, hydrogens last, from a machine-learned potential, ±0.4 kJ/mol)

conformer,shape,ΔE (kJ/mol)
1,C1-C2-C4-C5 -152°; C2-C4-C5-C6 66°; C4-C5-C6-O7 4°; C5-C6-N8-C9 -12°; C6-N8-C10-N11 84°,0.00
2,C1-C2-C4-C5 -168°; C2-C4-C5-C6 71°; C4-C5-C6-O7 56°; C5-C6-N8-C9 -169°; C6-N8-C10-N11 -86°,4.12
3,C1-C2-C4-C5 179°; C2-C4-C5-C6 178°; C4-C5-C6-O7 -2°; C5-C6-N8-C9 -13°; C6-N8-C10-N11 82°,5.26